## Computed isomers (gas phase, 298.15 K)

### C8H12F3N3OSi (±0.03 eV)

| isomer | relative enthalpy (eV) |
| --- | --- |
| C[Si](C)(COC(F)(F)F)c1nccnc1N | 0.000 |
| CO[C@H](C(F)F)[Si](C)(C)c1nnncc1F | 3.108 |

### C6H12O3S (±0.009 eV)

| isomer | relative enthalpy (eV) |
| --- | --- |
| COCC/C=C/S(C)(=O)=O | 0.000 |
| COCC/C=C\S(C)(=O)=O | 0.057 |

### C12H16N8O3 (±0.014 eV)

| isomer | relative enthalpy (eV) |
| --- | --- |
| Cc1cccc(C(=O)O[C@H](/C=N/O)c2nnn(CN)n2)c1NN | 0.000 |
| Cc1cccc(C(=O)O[C@H](/C=N\O)c2nnn(CN)n2)c1NN | 0.054 |

### C6H11NO (±0.008 eV)

| isomer | relative enthalpy (eV) |
| --- | --- |
| C1CN[C@H]2OC[C@H]2C1 | 0.000 |
| C1CN[C@H]2OC[C@@H]2C1 | 0.573 |

### C13H21BN4O4S (±0.014 eV)

| isomer | relative enthalpy (eV) |
| --- | --- |
| C#C[C@]1(S(C)(=O)=O)CCC[C@@H](B(O)O)C[C@@H]1N(C)c1nc[nH]n1 | 0.000 |
| C#C[C@]1(S(C)(=O)=O)CCC[C@H](B(O)O)C[C@@H]1N(C)c1nc[nH]n1 | 0.118 |
| C#C[C@]1(S(C)(=O)=O)CCC[C@H](B(O)O)C[C@H]1N(C)c1nc[nH]n1 | 0.138 |
| C#C[C@]1(S(C)(=O)=O)CCC[C@@H](B(O)O)C[C@H]1N(C)c1nc[nH]n1 | 0.150 |

### C8H15N7O2S (±0.012 eV)

| isomer | relative enthalpy (eV) |
| --- | --- |
| NN[C@H]1CCNC[C@@H]1S(=O)(=O)Nc1cncnn1 | 0.000 |
| NN[C@H]1CCNC[C@H]1S(=O)(=O)Nc1cncnn1 | 0.158 |

### C14H13N3O3S (±0.04 eV)

| isomer | relative enthalpy (eV) |
| --- | --- |
| O=Cc1ccc(S(=O)(=O)Nc2cc3c(cn2)CCC3)cn1 | 0.000 |
| O=Cc1ccnc(S(=O)(=O)N[C@H]2CCc3ccccc32)n1 | 0.332 |
| CS(=O)(=O)c1ccc(/N=C\c2cccc(/C=N/O)c2)cn1 | 1.869 |
| CS(=O)(=O)c1ncnc(C#Cc2ccccc2CCO)n1 | 1.933 |
| C=Cc1nccc(S(=O)(=O)Nc2ccccc2)c1/C=N/O | 2.131 |

### C14H20N2OS (±0.012 eV)

| isomer | relative enthalpy (eV) |
| --- | --- |
| c1csc(N[C@]23CCC[C@H]2[C@@H]2OCC[C@@H]2CC3)n1 | 0.000 |
| c1csc(N[C@]23CCC[C@H]2[C@H]2OCC[C@H]2CC3)n1 | 0.165 |
| c1csc(N[C@]23CCC[C@@H]2[C@H]2OCC[C@H]2CC3)n1 | 0.240 |
| c1csc(N[C@]23CCC[C@H]2[C@H]2OCC[C@@H]2CC3)n1 | 0.264 |